Calculated positions (Å), relaxed molecules. Atoms in no particular order

17
C4H9FN2O
F 2.115 -1.085 0.669
H -2.338 0.406 1.007
C 1.787 -0.591 -0.588
N -0.590 -0.127 0.015
H -1.203 1.738 0.758
H 2.630 -0.030 -0.977
C -0.732 -1.547 0.291
C 0.607 0.328 -0.495
O -0.274 2.317 -1.052
N 0.863 1.492 -0.990
H -0.245 -1.845 1.223
H 0.081 3.101 -1.476
H 1.584 -1.447 -1.230
H -0.876 0.512 2.002
H -0.328 -2.142 -0.523
C -1.287 0.688 1.003
H -1.795 -1.766 0.365

SMILES: CN(C)/C(CF)=N\O

---

16
C5H5NO5
H 0.741 -1.923 -0.683
N 1.558 0.997 0.320
C -0.334 -0.006 -0.585
O -2.523 0.978 -0.313
H -0.819 -1.910 1.092
H -0.237 -0.002 -1.675
O 2.917 -0.839 0.609
C 0.549 -1.109 0.016
O -0.222 2.388 -0.132
H -1.916 1.744 -0.361
C 1.850 -0.371 0.343
H 2.209 1.701 0.629
C 0.294 1.290 -0.107
O 0.072 -1.573 1.251
O -2.322 -1.221 -0.106
C -1.819 -0.144 -0.295

SMILES: O=C(O)[C@H]1C(=O)NC(=O)[C@H]1O

---

29
C13H13NO2
H -4.285 -1.019 -2.166
C -2.289 -0.359 -1.853
C 2.626 -0.143 -1.082
H -0.821 1.053 3.118
C -3.274 -1.356 -2.381
C 3.225 -0.541 1.225
O -1.484 0.244 -2.514
H 1.617 -0.465 2.628
H -2.937 0.765 1.812
H 2.915 -0.055 -2.120
C 1.298 0.026 -0.707
C 1.900 -0.375 1.587
H -1.141 1.395 -0.577
C -2.190 1.408 1.348
H 3.978 -0.762 1.968
C 0.921 -0.086 0.630
H 0.557 0.242 -1.464
C -0.822 1.273 2.054
C 3.592 -0.424 -0.119
H -0.893 -0.819 1.499
H -0.180 2.130 1.858
H -3.132 -2.312 -1.880
C -0.495 0.108 1.079
C 4.963 -0.596 -0.502
H -2.601 2.401 1.192
H -3.136 -1.470 -3.450
N 6.071 -0.737 -0.809
O -2.424 -0.222 -0.517
C -1.564 0.700 0.146

SMILES: CC(=O)O[C@H]1CC[C@@H]1c1ccc(C#N)cc1

---

24
C11H11NS
H -2.839 3.870 -0.158
C -0.156 -0.003 0.038
C 0.751 -0.572 -0.856
H 0.318 5.381 -1.113
C 0.052 -1.981 1.419
H 2.008 -2.242 -1.319
H 1.817 -4.035 1.826
C 1.305 -1.823 -0.610
C -0.746 1.311 -0.200
C -0.910 3.386 -1.055
H -0.222 -2.522 2.316
H 1.015 -0.051 -1.768
C -0.495 -0.729 1.185
C 0.963 -2.551 0.527
C -2.036 3.166 -0.293
N -0.146 2.246 -1.000
C -1.932 1.863 0.249
C 1.537 -3.916 0.780
H 0.757 2.159 -1.429
H 0.809 -4.693 0.544
H -2.654 1.365 0.871
H 2.419 -4.089 0.168
S -0.438 4.756 -2.028
H -1.178 -0.298 1.904

SMILES: Cc1ccc(-c2ccc(S)[nH]2)cc1

---

28
C9H17NSi
C 2.533 -3.767 -0.488
H -0.258 4.577 0.480
H 0.989 -4.517 -1.898
N 0.822 -2.745 0.968
C -0.385 2.044 -1.622
H -0.850 0.567 2.122
H 2.982 -4.079 0.441
H 0.302 -0.429 -0.513
H -3.136 2.608 1.248
C -2.789 2.537 0.216
H 1.038 3.470 0.939
H -3.045 3.471 -0.287
H -0.896 1.223 -2.126
H 1.129 -2.168 -1.102
H -3.342 1.731 -0.268
H 0.780 -5.078 -0.169
H -0.331 3.725 2.021
C 1.277 -2.943 -0.362
C 1.211 -4.366 -0.854
C 0.271 -1.645 1.320
H 3.217 -3.507 -1.281
H -0.596 2.957 -2.180
Si -0.950 2.222 0.148
C -0.040 3.629 0.973
H -0.046 -1.583 2.360
H 0.689 1.862 -1.681
C -0.579 0.642 1.068
C 0.008 -0.441 0.528

SMILES: C[Si](C)(C)/C=C/C=N\C1CC1

---

21
C10H6F3NO
C -3.801 -1.350 -0.988
C 2.751 0.754 1.695
H 0.960 -0.178 2.425
C -0.522 -0.271 0.182
H 3.241 0.739 2.658
C -2.520 -0.980 -0.302
F -4.044 -2.656 -0.915
H 3.269 1.727 -1.509
H 4.400 1.694 0.692
C -1.376 -0.382 -0.874
F -3.732 -1.021 -2.283
H -1.228 -0.089 -1.897
C 3.402 1.292 0.591
O -1.115 -0.766 1.287
C 1.486 0.796 -0.780
F -4.846 -0.713 -0.465
N -2.384 -1.215 0.977
C 0.828 0.257 0.328
C 2.768 1.310 -0.648
H 0.996 0.814 -1.743
C 1.468 0.238 1.569

SMILES: FC(F)(F)c1cc(-c2ccccc2)on1

---

17
C5H8ClNO2
H 1.348 0.792 3.118
H -1.323 -0.689 -2.790
H 0.038 0.374 -3.141
O -0.754 1.545 1.730
Cl 0.567 -1.884 -3.513
C 0.132 -0.563 -1.194
C -0.540 0.542 -0.435
H 1.214 -0.468 -1.089
H -0.126 -1.521 -0.742
C -0.262 0.684 1.048
O 0.579 -0.249 1.495
N -1.331 1.358 -1.001
H -1.672 2.025 -0.305
C -0.256 -0.550 -2.656
H -0.037 -0.253 3.478
C 0.876 -0.161 2.897
H 1.551 -0.983 3.101

SMILES: COC(=O)C(=N)CCCl

---

23
C8H11NO2S
C 0.281 -0.596 1.223
O 3.017 1.417 3.051
H -2.220 -3.289 -1.304
C 1.317 -0.247 1.983
H -2.808 1.017 -1.571
H -2.951 -2.310 0.082
C 3.008 1.116 0.421
C -1.441 -1.351 -1.031
C -0.858 1.268 -2.275
C -1.464 -0.057 -0.280
H -0.206 -1.561 1.292
H -2.200 -0.107 0.527
H -1.773 2.047 -0.570
H 1.733 -0.909 2.729
H -0.729 -1.416 -1.845
N -0.105 1.344 -3.149
H 3.683 0.279 0.576
O -0.180 0.257 0.270
H 3.567 2.033 0.250
C -1.804 1.136 -1.166
C -2.243 -2.371 -0.735
H 2.320 0.930 -0.402
S 2.054 1.368 1.926

SMILES: C=C[C@H](CC#N)O/C=C\[S@](C)=O